Relaxed molecules: calculated positions (Å); atoms in the order of the SMILES, hydrogens last

C#C/C=C/P

{"atoms": ["C", "C", "C", "C", "P", "H", "H", "H", "H", "H"],
 "positions": [[-0.15, 2.22, 1.81], [-0.08, 1.17, 1.21], [-0.01, -0.08, 0.54], [0.29, -0.19, -0.77], [0.55, -1.76, -1.64], [-0.21, 3.14, 2.32], [-0.22, -0.97, 1.13], [0.51, 0.71, -1.33], [-0.53, -1.65, -2.54], [-0.15, -2.58, -0.73]]}

C3=C4 E: C2 and P5 on opposite sides

C[S@](=O)/C=C\OCC1CCC1

{"atoms": ["C", "S", "O", "C", "C", "O", "C", "C", "C", "C", "C", "H", "H", "H", "H", "H", "H", "H", "H", "H", "H", "H", "H", "H", "H"],
 "positions": [[-1.33, 1.05, 2.68], [-1.76, 2.14, 1.31], [-2.73, 3.13, 1.84], [-2.72, 0.95, 0.4], [-2.16, 0.03, -0.39], [-0.82, -0.12, -0.43], [-0.34, -0.86, -1.55], [1.16, -0.98, -1.45], [2.0, 0.31, -1.28], [2.93, -0.48, -0.33], [1.79, -1.51, -0.15], [-0.74, 1.64, 3.38], [-0.75, 0.22, 2.29], [-2.25, 0.71, 3.15], [-3.79, 1.07, 0.48], [-2.75, -0.65, -1.0], [-0.62, -0.34, -2.47], [-0.8, -1.85, -1.55], [1.52, -1.55, -2.31], [2.43, 0.76, -2.17], [1.43, 1.06, -0.73], [3.77, -0.92, -0.87], [3.3, 0.02, 0.56], [1.17, -1.26, 0.71], [2.05, -2.57, -0.11]]}

C4=C5 Z: S2 and O6 on the same side

N#Cc1ccc([C@H](C=O)/C=C/Br)cc1

{"atoms": ["N", "C", "C", "C", "C", "C", "C", "C", "O", "C", "C", "Br", "C", "C", "H", "H", "H", "H", "H", "H", "H", "H"],
 "positions": [[5.14, -0.36, 0.68], [4.01, -0.3, 0.45], [2.6, -0.23, 0.15], [1.88, 0.92, 0.49], [0.53, 0.98, 0.2], [-0.12, -0.08, -0.43], [-1.6, 0.01, -0.73], [-1.86, 1.28, -1.52], [-2.67, 2.12, -1.21], [-2.49, -0.09, 0.47], [-2.08, -0.49, 1.67], [-3.24, -0.62, 3.14], [0.61, -1.22, -0.76], [1.97, -1.3, -0.47], [2.38, 1.74, 0.98], [-0.04, 1.86, 0.48], [-1.85, -0.81, -1.42], [-1.24, 1.39, -2.43], [-3.53, 0.19, 0.32], [-1.06, -0.77, 1.9], [0.12, -2.05, -1.25], [2.53, -2.18, -0.73]]}

C7 [C@H]: H17, C8, C10 anticlockwise seen from C6
C10=C11 E: C7 and Br12 on opposite sides

CC(=O)CCC(=O)OC(=O)CB(O)O

{"atoms": ["C", "C", "O", "C", "C", "C", "O", "O", "C", "O", "C", "B", "O", "O", "H", "H", "H", "H", "H", "H", "H", "H", "H", "H", "H"],
 "positions": [[-0.92, 0.31, 4.28], [-0.91, 1.23, 3.08], [-1.24, 2.39, 3.15], [-0.47, 0.61, 1.77], [-0.37, 1.64, 0.66], [0.01, 0.99, -0.63], [1.08, 1.08, -1.17], [-1.01, 0.26, -1.14], [-0.77, -0.55, -2.28], [-1.47, -0.37, -3.23], [0.26, -1.62, -2.12], [1.46, -1.48, -3.17], [1.7, -2.55, -3.97], [2.24, -0.37, -3.25], [0.1, 0.01, 4.52], [-1.36, 0.82, 5.13], [-1.48, -0.6, 4.06], [-1.19, -0.17, 1.51], [0.49, 0.11, 1.93], [-1.33, 2.14, 0.54], [0.38, 2.39, 0.9], [-0.25, -2.56, -2.32], [0.64, -1.63, -1.11], [2.45, -2.39, -4.55], [1.97, 0.3, -2.62]]}

C[Si](C)(C)[C@H](N)Cc1ccco1

{"atoms": ["C", "Si", "C", "C", "C", "N", "C", "C", "C", "C", "C", "O", "H", "H", "H", "H", "H", "H", "H", "H", "H", "H", "H", "H", "H", "H", "H", "H", "H"],
 "positions": [[-0.04, -1.7, -0.93], [1.26, -0.38, -0.67], [2.95, -1.18, -0.64], [1.19, 0.9, -2.04], [1.01, 0.46, 1.01], [0.87, -0.61, 2.01], [-0.09, 1.54, 1.09], [-1.45, 1.03, 0.77], [-2.41, 0.38, 1.48], [-3.47, 0.08, 0.58], [-3.09, 0.57, -0.62], [-1.86, 1.16, -0.53], [0.1, -2.18, -1.9], [0.06, -2.48, -0.17], [-1.05, -1.3, -0.89], [3.03, -1.85, 0.21], [3.74, -0.43, -0.55], [3.13, -1.75, -1.55], [0.21, 1.36, -2.1], [1.41, 0.43, -3.0], [1.93, 1.68, -1.88], [1.96, 0.97, 1.22], [-0.02, -1.08, 1.89], [0.87, -0.23, 2.95], [-0.11, 1.94, 2.11], [0.14, 2.36, 0.42], [-2.36, 0.15, 2.54], [-4.39, -0.43, 0.79], [-3.55, 0.6, -1.59]]}

C5 [C@H]: H22, N6, C7 anticlockwise seen from Si2

CC(=O)N[C@H](C)C#N

{"atoms": ["C", "C", "O", "N", "C", "C", "C", "N", "H", "H", "H", "H", "H", "H", "H", "H"],
 "positions": [[1.93, -1.58, 0.76], [1.14, -0.3, 0.63], [1.28, 0.64, 1.4], [0.25, -0.26, -0.39], [-0.6, 0.91, -0.56], [-1.83, 0.87, 0.35], [-0.99, 1.01, -1.97], [-1.32, 1.07, -3.08], [1.86, -2.21, -0.12], [1.57, -2.12, 1.63], [2.97, -1.32, 0.94], [0.12, -1.05, -0.99], [0.0, 1.78, -0.3], [-2.43, 1.77, 0.22], [-2.45, 0.0, 0.12], [-1.5, 0.81, 1.38]]}

C5 [C@H]: H13, C6, C7 anticlockwise seen from N4

CC(C)c1ccnc(Cc2ccccc2)n1

{"atoms": ["C", "C", "C", "C", "C", "C", "N", "C", "C", "C", "C", "C", "C", "C", "C", "N", "H", "H", "H", "H", "H", "H", "H", "H", "H", "H", "H", "H", "H", "H", "H", "H"],
 "positions": [[-1.76, -3.41, -0.1], [-2.29, -2.0, -0.3], [-2.08, -1.53, -1.73], [-1.63, -1.05, 0.67], [-2.34, -0.33, 1.62], [-1.62, 0.51, 2.45], [-0.29, 0.64, 2.36], [0.3, -0.09, 1.42], [1.79, 0.09, 1.25], [2.07, 1.15, 0.23], [2.18, 0.83, -1.13], [2.41, 1.82, -2.08], [2.52, 3.15, -1.69], [2.4, 3.48, -0.34], [2.18, 2.49, 0.61], [-0.3, -0.93, 0.57], [-1.93, -3.77, 0.92], [-0.68, -3.43, -0.29], [-2.24, -4.1, -0.79], [-3.36, -1.99, -0.07], [-2.5, -0.53, -1.89], [-1.02, -1.49, -1.95], [-2.56, -2.21, -2.43], [-3.41, -0.42, 1.7], [-2.11, 1.1, 3.22], [2.21, 0.37, 2.21], [2.22, -0.86, 0.93], [2.09, -0.21, -1.43], [2.5, 1.55, -3.12], [2.7, 3.91, -2.43], [2.48, 4.51, -0.03], [2.08, 2.75, 1.65]]}

CN(Cc1ccco1)C(=O)Cc1cccs1

{"atoms": ["C", "N", "C", "C", "C", "C", "C", "O", "C", "O", "C", "C", "C", "C", "C", "S", "H", "H", "H", "H", "H", "H", "H", "H", "H", "H", "H", "H", "H"],
 "positions": [[0.41, -0.97, -1.75], [1.28, 0.07, -1.22], [2.41, -0.39, -0.41], [2.0, -0.76, 0.98], [1.95, -0.06, 2.14], [1.36, -0.93, 3.11], [1.09, -2.09, 2.46], [1.46, -2.0, 1.15], [0.9, 1.36, -1.03], [1.57, 2.14, -0.37], [-0.43, 1.81, -1.62], [-1.59, 1.27, -0.83], [-2.74, 0.7, -1.31], [-3.62, 0.28, -0.27], [-3.12, 0.55, 0.97], [-1.58, 1.29, 0.89], [1.03, -1.74, -2.2], [-0.25, -0.56, -2.51], [-0.2, -1.42, -0.97], [3.14, 0.41, -0.36], [2.85, -1.26, -0.9], [2.28, 0.95, 2.27], [1.17, -0.73, 4.15], [0.66, -3.03, 2.76], [-0.54, 1.49, -2.66], [-0.41, 2.89, -1.6], [-2.94, 0.57, -2.36], [-4.58, -0.19, -0.44], [-3.56, 0.34, 1.93]]}